Reaction enthalpies from bond strengths, calculated (gas phase, 298.15 K, bond dissociation enthalpies in kcal/mol, ±0.6 kcal/mol):

OB(O)C1CCNC(C=CCn2cnc(S)n2)C1 + ClCl → OB(O)C1CCNC(C=CCn2nc(S)nc2Cl)C1 + Cl; broken C-H in OB(O)C1CCNC(C=CCn2cnc(S)n2)C1 121.3, Cl-Cl in ClCl 57.8; formed C-Cl in OB(O)C1CCNC(C=CCn2nc(S)nc2Cl)C1 94.2, H-Cl in Cl 103.0; ΔH 179.1 - 197.2 = -18.1 kcal/mol

CC(N)N + BrBr → CC(N)Br + NBr; broken C-N in CC(N)N 82.7, Br-Br in BrBr 46.0; formed C-Br in CC(N)Br 69.3, N-Br in NBr 52.1; ΔH 128.7 - 121.4 = 7.3 kcal/mol